Conformers (calculated, isolated molecules, atoms numbered as in the SMILES, hydrogens last, ±0.1 kcal/mol):

C/N=C(\F)Cc1ccc(C)cc1

conformer  shape                               energy above the lowest (kcal/mol)
1          N2-C3-C5-C6 111°; C3-C5-C6-C7 100°  0.00
2          N2-C3-C5-C6 112°; C3-C5-C6-C7 -73°  0.03
3          N2-C3-C5-C6 110°; C3-C5-C6-C7 103°  0.21

COCCOC(=O)/C=C/CC#N

conformer  shape                                                                                     energy above the lowest (kcal/mol)
1          C1-O2-C3-C4 178°; O2-C3-C4-O5 -67°; C3-C4-O5-C6 -81°; C4-O5-C6-O7 0°; O5-C6-C8-C9 -180°   0.00
2          C1-O2-C3-C4 180°; O2-C3-C4-O5 -180°; C3-C4-O5-C6 180°; C4-O5-C6-O7 0°; O5-C6-C8-C9 -180°  0.39
3          C1-O2-C3-C4 178°; O2-C3-C4-O5 174°; C3-C4-O5-C6 83°; C4-O5-C6-O7 -1°; O5-C6-C8-C9 179°    0.39
4          C1-O2-C3-C4 85°; O2-C3-C4-O5 -74°; C3-C4-O5-C6 -178°; C4-O5-C6-O7 1°; O5-C6-C8-C9 179°    0.92
5          C1-O2-C3-C4 -178°; O2-C3-C4-O5 66°; C3-C4-O5-C6 82°; C4-O5-C6-O7 0°; O5-C6-C8-C9 -177°    1.06

COCCOC(=O)/C=C\CC#N

conformer  shape                                                                                      energy above the lowest (kcal/mol)
1          C1-O2-C3-C4 172°; O2-C3-C4-O5 -65°; C3-C4-O5-C6 177°; C4-O5-C6-O7 5°; O5-C6-C8-C9 23°      0.00
2          C1-O2-C3-C4 -178°; O2-C3-C4-O5 66°; C3-C4-O5-C6 81°; C4-O5-C6-O7 1°; O5-C6-C8-C9 171°      0.11
3          C1-O2-C3-C4 178°; O2-C3-C4-O5 -66°; C3-C4-O5-C6 -82°; C4-O5-C6-O7 0°; O5-C6-C8-C9 172°     0.13
4          C1-O2-C3-C4 -174°; O2-C3-C4-O5 58°; C3-C4-O5-C6 78°; C4-O5-C6-O7 13°; O5-C6-C8-C9 36°      0.57
5          C1-O2-C3-C4 180°; O2-C3-C4-O5 -179°; C3-C4-O5-C6 -179°; C4-O5-C6-O7 0°; O5-C6-C8-C9 -172°  0.66

CCO[C@@H]1CCC[C@@H]1CN

conformer  shape                                                                                                       energy above the lowest (kcal/mol)
1          C1-C2-O3-C4 -177°; C2-O3-C4-C5 -79°; C7-C8-C9-N10 -176°; C8-C9-N10-H26 74°                                  0.00
2          C1-C2-O3-C4 -174°; C2-O3-C4-C5 -157°; C7-C8-C9-N10 -60°; C8-C9-N10-H26 167°                                 0.61
3          C1-C2-O3-C4 180°; C2-O3-C4-C5 -81°; C7-C8-C9-N10 66°; C8-C9-N10-H26 177°                                    0.91
4          C1-C2-O3-C4 -84°; C2-O3-C4-C5 -92°; C7-C8-C9-N10 177°; C8-C9-N10-H26 173°                                   1.33
5          C1-C2-O3-C4 -175°; C2-O3-C4-C5 -68°; C7-C8-C9-N10 169°; C8-C9-N10-H26 53°; hydrogen bond N10-H···O3 2.19 Å  1.38

N#CC[C@@](N)(O)CB(O)O

conformer  shape                                                                                                                      energy above the lowest (kcal/mol)
1          C2-C3-C4-N5 61°; C3-C4-N5-H13 36°; C3-C4-O6-H15 -156°; C3-C4-C7-B8 -65°; C4-C7-B8-O9 -27°; hydrogen bond O9-H···O6 1.93 Å  0.00
2          C2-C3-C4-N5 63°; C3-C4-N5-H13 54°; C3-C4-O6-H15 89°; C3-C4-C7-B8 75°; C4-C7-B8-O9 31°; hydrogen bond O9-H···N5 1.99 Å      1.54
3          C2-C3-C4-N5 -53°; C3-C4-N5-H13 -173°; C3-C4-O6-H15 179°; C3-C4-C7-B8 75°; C4-C7-B8-O9 108°                                 5.56

19
N#CC[C@@](N)(O)CB(O)O conformer 1, 0.00 kcal/mol
N -1.711 -2.104 1.906
C -1.148 -1.110 1.728
C -0.472 0.154 1.456
C -0.585 0.540 -0.030
N -1.943 0.721 -0.482
O 0.050 1.822 -0.080
C 0.128 -0.463 -0.929
B 1.700 -0.551 -0.745
O 2.454 0.491 -0.304
O 2.309 -1.725 -1.063
H 0.576 0.078 1.748
H -0.928 0.940 2.057
H -2.524 1.142 0.231
H -2.359 -0.159 -0.754
H -0.318 2.256 -0.857
H -0.075 -0.175 -1.966
H -0.311 -1.454 -0.798
H 1.896 1.265 -0.155
H 3.261 -1.669 -0.960

19
N#CC[C@@](N)(O)CB(O)O conformer 2, 1.54 kcal/mol
N 1.377 -1.656 -2.039
C 1.385 -0.652 -1.465
C 1.403 0.627 -0.760
C 0.454 0.716 0.445
N 0.857 -0.257 1.434
O 0.649 2.020 1.000
C -1.005 0.507 0.064
B -1.497 -0.970 -0.267
O -0.964 -2.076 0.302
O -2.569 -1.082 -1.098
H 1.139 1.413 -1.466
H 2.417 0.828 -0.415
H 1.834 -0.127 1.669
H 0.332 -0.087 2.284
H 0.046 2.629 0.569
H -1.267 1.177 -0.758
H -1.605 0.834 0.922
H -0.163 -1.843 0.794
H -2.823 -2.000 -1.215

19
N#CC[C@@](N)(O)CB(O)O conformer 3, 5.56 kcal/mol
N 2.333 -0.994 -2.813
C 1.342 -0.695 -2.297
C 0.112 -0.332 -1.597
C 0.394 0.596 -0.413
N 1.394 -0.010 0.433
O 0.817 1.811 -1.027
C -0.870 0.813 0.422
B -1.215 -0.443 1.311
O -1.020 -0.335 2.658
O -1.708 -1.560 0.696
H -0.372 -1.239 -1.243
H -0.554 0.178 -2.291
H 1.525 0.522 1.283
H 2.282 -0.076 -0.049
H 0.996 2.450 -0.333
H -1.688 1.078 -0.248
H -0.695 1.672 1.073
H -1.211 -1.124 3.166
H -1.863 -2.312 1.269